Bond dissociation enthalpy by substituent (computed, isolated molecules, 298.15 K, ±1.9 kJ/mol)

| substituent | molecule | product | bond dissociation enthalpy (kJ/mol) |
| --- | --- | --- | --- |
| fluoro | CC(N)CCF | [CH3] + N[CH]CCF | 345 |
| aminomethyl | CC(N)CCCN | [CH3] + N[CH]CCCN | 345 |
| methoxycarbonyl | COC(=O)CCC(C)N | COC(=O)CC[CH]N + [CH3] | 347 |
| bromo | CC(N)CCBr | [CH3] + N[CH]CCBr | 347 |
| ethynyl | C#CCCC(C)N | C#CCC[CH]N + [CH3] | 348 |
| mercapto | CC(N)CCS | [CH3] + N[CH]CCS | 348 |
| phenyl | CC(N)CCc1ccccc1 | [CH3] + N[CH]CCc1ccccc1 | 348 |
| hydroxymethyl | CC(N)CCCO | [CH3] + N[CH]CCCO | 348 |
| formyl | CC(N)CCC=O | [CH3] + N[CH]CCC=O | 349 |
| isopropyl | CC(C)CCC(C)N | CC(C)CC[CH]N + [CH3] | 349 |
| tert-butyl | CC(N)CCC(C)(C)C | [CH3] + CC(C)(C)CC[CH]N | 349 |
| H | CCC(C)N | CC[CH]N + [CH3] | 349 |
| carbamoyl | CC(N)CCC(N)=O | [CH3] + N[CH]CCC(N)=O | 350 |
| cyano | CC(N)CCC#N | [CH3] + N#CCC[CH]N | 350 |
| methylsulfonyl | CC(N)CCS(C)(=O)=O | [CH3] + CS(=O)(=O)CC[CH]N | 350 |
| nitro | CC(N)CC[N+](=O)[O-] | [CH3] + N[CH]CC[N+](=O)[O-] | 351 |
| dimethylamino | CC(N)CCN(C)C | [CH3] + CN(C)CC[CH]N | 352 |
| acetamido | CC(=O)NCCC(C)N | CC(=O)NCC[CH]N + [CH3] | 353 |
| acetoxy | CC(=O)OCCC(C)N | CC(=O)OCC[CH]N + [CH3] | 354 |
| hydroxy | CC(N)CCO | [CH3] + N[CH]CCO | 356 |

| substituent | molecule | product | bond dissociation enthalpy (kJ/mol) |
| --- | --- | --- | --- |
| acetamido | CC(=O)NCC(=O)Nc1cccc([N+](=O)[O-])c1 | CC(=O)NCC(=O)Nc1c[c]cc([N+](=O)[O-])c1 + [H] | 474 |
| dimethylamino | CN(C)CC(=O)Nc1cccc([N+](=O)[O-])c1 | CN(C)CC(=O)Nc1c[c]cc([N+](=O)[O-])c1 + [H] | 474 |
| carbamoyl | NC(=O)CC(=O)Nc1cccc([N+](=O)[O-])c1 | NC(=O)CC(=O)Nc1c[c]cc([N+](=O)[O-])c1 + [H] | 474 |
| acetyl | CC(=O)CC(=O)Nc1cccc([N+](=O)[O-])c1 | CC(=O)CC(=O)Nc1c[c]cc([N+](=O)[O-])c1 + [H] | 474 |
| methoxycarbonyl | COC(=O)CC(=O)Nc1cccc([N+](=O)[O-])c1 | COC(=O)CC(=O)Nc1c[c]cc([N+](=O)[O-])c1 + [H] | 474 |
| methyl | CCC(=O)Nc1cccc([N+](=O)[O-])c1 | CCC(=O)Nc1c[c]cc([N+](=O)[O-])c1 + [H] | 474 |
| isopropyl | CC(C)CC(=O)Nc1cccc([N+](=O)[O-])c1 | CC(C)CC(=O)Nc1c[c]cc([N+](=O)[O-])c1 + [H] | 474 |
| formyl | O=CCC(=O)Nc1cccc([N+](=O)[O-])c1 | O=CCC(=O)Nc1c[c]cc([N+](=O)[O-])c1 + [H] | 474 |
| acetoxy | CC(=O)OCC(=O)Nc1cccc([N+](=O)[O-])c1 | CC(=O)OCC(=O)Nc1c[c]cc([N+](=O)[O-])c1 + [H] | 474 |
| H | CC(=O)Nc1cccc([N+](=O)[O-])c1 | CC(=O)Nc1c[c]cc([N+](=O)[O-])c1 + [H] | 474 |
| carboxy | O=C(O)CC(=O)Nc1cccc([N+](=O)[O-])c1 | O=C(O)CC(=O)Nc1c[c]cc([N+](=O)[O-])c1 + [H] | 474 |
| methylthio | CSCC(=O)Nc1cccc([N+](=O)[O-])c1 | CSCC(=O)Nc1c[c]cc([N+](=O)[O-])c1 + [H] | 474 |
| mercapto | O=C(CS)Nc1cccc([N+](=O)[O-])c1 | O=C(CS)Nc1c[c]cc([N+](=O)[O-])c1 + [H] | 475 |
| ethynyl | C#CCC(=O)Nc1cccc([N+](=O)[O-])c1 | C#CCC(=O)Nc1c[c]cc([N+](=O)[O-])c1 + [H] | 475 |
| fluoro | O=C(CF)Nc1cccc([N+](=O)[O-])c1 | O=C(CF)Nc1c[c]cc([N+](=O)[O-])c1 + [H] | 475 |
| chloro | O=C(CCl)Nc1cccc([N+](=O)[O-])c1 | O=C(CCl)Nc1c[c]cc([N+](=O)[O-])c1 + [H] | 475 |
| bromo | O=C(CBr)Nc1cccc([N+](=O)[O-])c1 | O=C(CBr)Nc1c[c]cc([N+](=O)[O-])c1 + [H] | 475 |
| trifluoromethyl | O=C(CC(F)(F)F)Nc1cccc([N+](=O)[O-])c1 | O=C(CC(F)(F)F)Nc1c[c]cc([N+](=O)[O-])c1 + [H] | 475 |
| cyano | N#CCC(=O)Nc1cccc([N+](=O)[O-])c1 | N#CCC(=O)Nc1c[c]cc([N+](=O)[O-])c1 + [H] | 475 |
| nitro | O=C(C[N+](=O)[O-])Nc1cccc([N+](=O)[O-])c1 | O=C(C[N+](=O)[O-])Nc1c[c]cc([N+](=O)[O-])c1 + [H] | 475 |

| substituent | molecule | product | bond dissociation enthalpy (kJ/mol) |
| --- | --- | --- | --- |
| 4-fluorophenyl | CC(Cc1ccc(F)cc1)OC(=O)CS | CC([CH]c1ccc(F)cc1)OC(=O)CS + [H] | 378 |
| carboxy | CC(CC(=O)O)OC(=O)CS | CC([CH]C(=O)O)OC(=O)CS + [H] | 402 |
| acetoxy | CC(=O)OCC(C)OC(=O)CS | CC(=O)O[CH]C(C)OC(=O)CS + [H] | 416 |
| ethyl | CCCC(C)OC(=O)CS | CC[CH]C(C)OC(=O)CS + [H] | 418 |
| cyanomethyl | CC(CCC#N)OC(=O)CS | CC([CH]CC#N)OC(=O)CS + [H] | 421 |
| fluoromethyl | CC(CCF)OC(=O)CS | CC([CH]CF)OC(=O)CS + [H] | 422 |
| H | CC(C)OC(=O)CS | [CH2]C(C)OC(=O)CS + [H] | 430 |